## Calculated reaction thermochemistry (gas phase, 298.15 K, ±0.8 kcal/mol)

| reaction | reaction enthalpy (kcal/mol) | ΔG (kcal/mol) |
| --- | --- | --- |
| c1ccc(CN2CCC(C3CC3)C2)cc1 + [H][H] → CCCC1CCN(Cc2ccccc2)C1 | -35.9 | -28.1 |
| c1ccc(CN2CCC(C3CC3)C2)cc1 + ClCl → ClC1CN(Cc2ccccc2)CC1C1CC1 + Cl | -30.4 | -29.6 |